# Enthalpies of isomers (calculated, isolated molecules, 298.15 K, machine-learned potential, ±0.5 kcal/mol)

## C9H17N

isomer	enthalpy above the lowest of these (kcal/mol)
C1CC[C@H]2CCC[C@H]2NC1	0.0
C=CN1CC[C@H](C(C)C)C1	12.5
CC#CC[C@H](CN)C(C)C	33.3

## C5H7F3O3

isomer	enthalpy above the lowest of these (kcal/mol)
COCC(=O)OCC(F)(F)F	0.0
OC/C=C\[C@H](O)OC(F)(F)F	6.4
CO/C=C/[C@H](O)OC(F)(F)F	11.4
COC/C(O)=C/OC(F)(F)F	18.2
COCO/C=C\OC(F)(F)F	26.2